Bond dissociation enthalpies of Sc1ccc2ccc(Cl)nc2c1 (computed, isolated molecules, 298.15 K, ±2 kJ/mol):

| bond | radicals formed | bond dissociation enthalpy (kJ/mol) |
| --- | --- | --- |
| C-H | Sc1[c]c2nc(Cl)ccc2cc1 + hydrogen atom ([H]) | 483 |
| C-H | Sc1ccc2c[c]c(Cl)nc2c1 + hydrogen atom ([H]) | 480 |
| C-H | Sc1[c]cc2ccc(Cl)nc2c1 + hydrogen atom ([H]) | 475 |
| C-H | Sc1c[c]c2ccc(Cl)nc2c1 + hydrogen atom ([H]) | 473 |
| C-H | Sc1ccc2[c]cc(Cl)nc2c1 + hydrogen atom ([H]) | 473 |
| C-Cl | Sc1ccc2cc[c]nc2c1 + chlorine atom ([Cl]) | 387 |
| C-S | sulfanyl radical ([SH]) + Clc1ccc2cc[c]cc2n1 | 369 |
| S-H | [S]c1ccc2ccc(Cl)nc2c1 + hydrogen atom ([H]) | 341 |